Calculated electron affinities of radicals (isolated molecules, 298.15 K, from a machine-learned potential, ±0.4 kcal/mol)

radical: anion | electron affinity (kcal/mol)
[C]#CCC(=S)C#C: [C-]#CCC(=S)C#C | 75.9
[C]#CC(=S)CC#C: [C-]#CC(=S)CC#C | 86.5
[O]C(=O)C1CC1=O: O=C([O-])C1CC1=O | 89.7